## Acidities, calculated (isolated molecules, 298.15 K, ±0.5 kcal/mol)

### COc1cccnc1C(N)=O

{"ion_formed": "COc1cccnc1C([NH-])=O", "atom": "N", "deprotonation_enthalpy_kcal_per_mol": 360.7}

### COc1cccnc1O

{"ion_formed": "COc1cccnc1[O-]", "atom": "O", "deprotonation_enthalpy_kcal_per_mol": 345.2}

### COc1cccnc1OC(C)=O

{"ion_formed": "[CH2-]C(=O)Oc1ncccc1OC", "atom": "C", "deprotonation_enthalpy_kcal_per_mol": 363.1}